# Bonds broken and formed, calculated (isolated molecules, 298.15 K, bond dissociation enthalpies in kJ/mol, ±3 kJ/mol)

CC(=O)c1cccc(C(=O)CC(C)C)c1 + BrBr -> CC(C)Br + CC(=O)c1cccc(C(=O)CBr)c1: ΔH -20.2 kJ/mol
  broken: C-C in CC(=O)c1cccc(C(=O)CC(C)C)c1 346.1, Br-Br in BrBr 192.5
  formed: C-Br in CC(C)Br 297.8, C-Br in CC(=O)c1cccc(C(=O)CBr)c1 261.0

CC(=O)c1cccc(C(=O)CCO)c1 + N -> CC(=O)c1cccc(C(=O)CN)c1 + CO: ΔH 58.9 kJ/mol
  broken: C-C in CC(=O)c1cccc(C(=O)CCO)c1 349.2, N-H in N 448.6
  formed: C-N in CC(=O)c1cccc(C(=O)CN)c1 337.3, C-H in CO 401.6